# Calculated torsional energies (gas phase, the rest relaxed at each angle, atoms numbered as in the SMILES, hydrogens last, from a machine-learned potential, ±0.1 kcal/mol)

## C[S@@](=O)CC1CCC1

| S2-C4-C5-C6 angle (degrees) | relative energy (kcal/mol) |
| --- | --- |
| 0 | 3.3 |
| 30 | 2.6 |
| 60 | 0.5 |
| 90 | 1.0 |
| 120 | 2.8 |
| 150 | 1.7 |
| 180 | 0.0 |
| 210 | 0.9 |
| 240 | 3.5 |
| 270 | 2.7 |
| 300 | 1.4 |
| 330 | 1.5 |

## NCc1ccc(Cl)cc1

| N1-C2-C3-C4 angle (degrees) | relative energy (kcal/mol) |
| --- | --- |
| 0 | 0.5 |
| 30 | 0.6 |
| 60 | 0.3 |
| 90 | 0.0 |
| 120 | 0.3 |
| 150 | 0.6 |
| 180 | 0.5 |
| 210 | 0.6 |
| 240 | 0.3 |
| 270 | 0.0 |
| 300 | 0.3 |
| 330 | 0.6 |

## N#Cc1ccc(C2=CC2)cc1

| C5-C6-C7-C8 angle (degrees) | relative energy (kcal/mol) |
| --- | --- |
| 0 | 0.0 |
| 30 | 0.7 |
| 60 | 2.6 |
| 90 | 4.5 |
| 120 | 2.6 |
| 150 | 0.7 |
| 180 | 0.0 |
| 210 | 0.7 |
| 240 | 2.6 |
| 270 | 4.5 |
| 300 | 2.6 |
| 330 | 0.7 |

## CC(C)c1ccno1

| C1-C2-C4-C5 angle (degrees) | relative energy (kcal/mol) |
| --- | --- |
| 0 | 0.0 |
| 30 | 0.4 |
| 60 | 1.0 |
| 90 | 0.5 |
| 120 | 0.0 |
| 150 | 0.7 |
| 180 | 1.6 |
| 210 | 0.7 |
| 240 | 0.0 |
| 270 | 0.5 |
| 300 | 1.0 |
| 330 | 0.4 |